Acidities, computed (gas phase, 298.15 K, machine-learned potential, ±2 kJ/mol)

**CCc1c[nH]cc1Cc1ccc(P(C)C)cc1**

ion formed	atom	deprotonation enthalpy (kJ/mol)
CCc1c[n-]cc1Cc1ccc(P(C)C)cc1	N	1479.9

**NC(O)COc1ccccc1**

ion formed	atom	deprotonation enthalpy (kJ/mol)
NC([O-])COc1ccccc1	O	1533.7
[NH-]C(O)COc1ccccc1	N	1579.0

**C#Cc1cc(C#N)nc(OC)c1**

ion formed	atom	deprotonation enthalpy (kJ/mol)
[C-]#Cc1cc(C#N)nc(OC)c1	C	1490.0

**FC(F)(F)c1ccc(C=CCS)cc1**

ion formed	atom	deprotonation enthalpy (kJ/mol)
FC(F)(F)c1ccc(C=CC[S-])cc1	S	1435.2